**Geometry, computed (gas phase, Å, at the energy minimum)**

34
C9H14N6O4S
N 0.2256 0.4381 -0.1258
H -1.9212 -0.3093 -1.8217
S 1.0711 2.6424 1.3972
C -2.3305 -1.3357 2.6104
N 0.1964 -1.5721 -1.4892
O -0.1995 2.6634 2.0613
C 2.4023 0.4942 0.2582
C -1.2039 0.7216 -0.0461
C -1.8309 -0.1567 0.9948
H 2.2276 -3.1111 -0.2834
H 1.9627 3.8661 -0.4060
H 0.1801 3.6994 -0.5171
O -0.9170 -2.1244 -0.7985
H 1.5798 -4.4440 -1.0053
H -1.2770 1.7314 0.3561
H -2.9368 1.0224 -1.2581
N -1.2515 -0.7842 1.9662
O -3.1582 -0.2657 0.9853
H 0.4925 -3.2657 -2.6025
H 0.8977 4.8332 0.6599
H 3.3873 0.7659 0.5928
C 1.0680 -2.6693 -1.9002
H -1.4084 1.3665 -2.0785
H -0.4960 -2.7620 -0.1907
N -3.4915 -1.0719 2.0865
N 2.1578 -0.6258 -0.4844
N 1.4115 -3.4837 -0.7488
C 1.0253 3.8851 0.1416
H -2.2481 -1.9482 3.4912
H 1.9206 -2.2191 -2.4042
O 2.2870 2.8077 2.1287
C -1.9114 0.6862 -1.3937
C 0.8546 -0.6310 -0.6875
C 1.2341 1.1562 0.5118

Structure: C[C@@H](c1ncno1)n1c(S(C)(=O)=O)cnc1N(O)CN

36
C11H18N2O3S2
H 0.1537 -0.4195 -2.5668
H 2.1387 0.7459 -1.0514
N -0.4467 3.9305 4.0302
C 1.1143 1.0535 -1.2498
H -1.6620 0.7563 -1.4235
H -0.1684 0.1053 1.1551
S 1.3501 -3.2130 -2.6449
C -1.7504 1.5372 1.2152
H -1.6366 -0.8104 -0.6103
C 3.0228 -3.2414 -2.0839
C -0.6190 0.8275 0.4701
N -0.5471 1.7047 3.3820
H -0.5874 -2.5666 -1.5299
C -0.1602 2.6698 4.2635
H 3.1151 -3.9583 -1.2731
O 0.9350 -1.2928 -0.8644
C 0.2614 -0.1901 -1.5082
H 1.1939 2.0306 0.7248
C -2.8332 0.5694 1.6908
O 0.8895 -4.5592 -2.8266
H -3.2908 0.0616 0.8437
H -3.6152 1.0973 2.2346
H 3.2967 -2.2395 -1.7666
O 1.2620 -2.2660 -3.7203
H 0.3839 2.4000 5.1556
H 1.1285 1.6879 -2.1341
S -1.2681 3.9728 2.6022
H -2.1971 2.2715 0.5367
C 0.4637 -2.5485 -1.2287
C -1.1840 2.2778 2.3888
C -1.0567 0.0928 -0.7971
H 3.6180 -3.5512 -2.9393
C 0.4707 1.7767 -0.0480
H 0.6165 -3.2482 -0.4077
H 0.0074 2.7111 -0.3751
H -2.3990 -0.1755 2.3563

Structure: C[C@@H](c1ncns1)[C@@H]1CC[C@@H](OCS(C)(=O)=O)C1

36
C11H18N2O3S2
C 0.7849 -2.4619 -0.6562
C -0.2311 1.4770 -1.3724
H -0.5908 -2.2185 1.7765
H -1.2717 -0.9678 -0.6069
H -0.6238 1.8882 2.4480
C 0.0369 -0.2155 2.4077
H -0.8961 0.7409 -1.8301
C -1.2662 0.8120 0.6725
H 2.2906 -1.6968 2.3370
N 0.2843 -4.2328 -2.2689
C 0.3507 -3.0031 -2.7201
O -0.8669 3.1436 -3.2713
O -2.1486 3.2626 -1.1412
S 0.5871 -4.1668 -0.6491
H -1.9132 0.7081 2.6953
C -0.9840 0.9031 2.1587
H 1.0447 0.1816 2.2850
H 0.7510 1.3963 -1.8361
S -0.9081 3.0731 -1.8395
H -0.0320 -0.6188 3.4162
H 1.4814 -0.6933 0.1852
H -0.1443 5.2006 -1.3474
H 0.3656 4.0169 -0.1074
C -1.3513 -0.6890 0.4419
N 0.6257 -1.9746 -1.8656
H 0.1910 -2.8054 -3.7690
C 1.0619 -1.6301 0.5564
H 1.2123 4.0895 -1.6913
C 0.2660 4.2094 -1.1716
H 1.6549 -3.2639 1.8520
C 2.0633 -2.3232 1.4767
H 2.9941 -2.5411 0.9553
C -0.2353 -1.2914 1.3208
H -2.1501 1.3640 0.3568
H -2.3269 -1.0287 0.7933
O -0.1061 1.3561 0.0091

Structure: C[C@@H](c1ncns1)[C@H]1CC[C@@H](OCS(C)(=O)=O)C1

36
C11H18N2O3S2
H -2.2568 -0.2685 1.3704
H -3.1302 -0.4609 -0.1695
O -2.2830 -3.0859 2.0103
H 3.6496 2.7886 -1.3960
C 3.0405 1.8917 -1.4994
S 1.4670 3.8417 1.4263
H -2.6130 -3.5461 -0.7450
H 1.0874 0.1490 1.7451
N 0.4282 3.3262 -0.7939
H -0.2899 -1.8133 1.5492
H -0.9250 4.9585 -0.7545
C -2.4175 -0.9254 0.5108
H -0.3580 0.8557 1.0214
O -1.2593 -1.2539 -0.1846
C 2.1907 1.6618 -0.2500
O -4.4726 -1.9314 1.7534
C -3.5529 -3.3592 -0.2341
S -3.2287 -2.3767 1.1956
H 2.3950 2.0165 -2.3678
C -0.1376 4.4336 -0.2353
C 2.0497 -0.8841 -0.5651
C -0.0658 -1.2804 0.6274
C 1.3524 2.8741 0.0199
C 1.2920 0.4325 -0.3817
H -3.9823 -4.2873 0.1354
C 0.4468 0.1390 0.8572
H 2.8868 -0.9103 0.1384
N 0.2729 4.8661 0.9352
H 1.4691 -2.8039 0.3278
H 2.4582 -1.0111 -1.5656
H 0.5493 -2.3731 -1.1054
H 0.6221 0.5910 -1.2317
C 1.0212 -1.9711 -0.2102
H 2.8509 1.5090 0.6102
H 3.7029 1.0457 -1.6714
H -4.2601 -2.8382 -0.8728

Structure: C[C@@H](c1ncns1)[C@H]1CC[C@H](OCS(C)(=O)=O)C1

42
C14H23N2O2P
H 3.1737 2.8680 0.6131
C 1.5260 -2.4931 1.6486
C -2.0620 -1.3735 1.6413
H 1.9874 1.8618 -2.1902
H -2.9397 1.2580 -1.3792
H -1.4283 -0.2313 3.4345
H 2.5162 1.6552 1.7035
H 0.8087 -2.0274 -0.3986
H 0.5382 2.8755 -2.3708
H -0.0805 -3.3312 0.3934
C -0.5814 0.3745 -2.5309
H -2.2377 -1.7471 3.9028
H -2.5722 -2.3153 1.4467
C -1.6205 -1.2618 3.1525
C 0.0188 0.0289 1.2397
H -0.7292 -3.0681 2.5753
C -0.5649 0.7197 -4.5763
C 2.5796 1.9554 0.6594
H 3.0889 1.1750 0.0900
P 0.9078 2.3185 -0.0160
H 1.8608 -3.5252 1.7440
C 0.2848 0.5672 -0.1736
C -0.5327 -1.4099 1.2879
C -0.9608 0.4328 -1.0794
H -0.7099 1.0336 -5.5958
H 2.3839 -1.8618 1.4228
O 0.9948 -2.0523 2.9360
H -2.2618 1.5507 0.2296
H -1.3974 -0.5454 -0.8571
H 1.0902 -0.0130 -0.6302
H 0.9509 0.0635 1.8057
H 2.0225 3.5794 -1.7401
C -0.3849 -2.0267 2.6526
N -1.2040 1.1068 -3.5240
C -2.0291 1.4936 -0.8324
H -1.6951 2.4784 -1.1538
O 0.3886 -0.1780 -4.3488
C 0.3988 -2.3660 0.5506
N 0.3700 -0.4070 -2.9659
H -2.6410 -0.5481 1.2358
C 1.4109 2.6770 -1.7496
H -0.6683 0.7087 1.7470

Structure: C[C@@H](c1ncon1)[C@H](C[C@@]12CCO[C@H]1CC2)P(C)C

35
C13H16N4OS
C 0.4006 2.0325 0.6616
N -0.4454 -3.2455 -1.1369
C 0.3453 -0.8411 -0.8820
O -2.1359 -2.8488 -2.4990
C -0.0005 -0.4439 0.5601
H -1.7776 0.0783 1.7704
H -1.7219 -4.7719 -1.9001
C -1.7195 1.8746 -0.8561
C 1.8006 -1.2859 -1.0135
C -0.5611 -1.8970 -1.4236
H 1.5524 0.2943 2.9222
N 2.7854 1.7031 2.0482
H 2.0284 -1.5570 -2.0435
C 0.7313 0.7787 1.0177
C 1.9197 0.5386 1.9221
H 2.4356 -0.3605 1.5657
N -2.6080 2.6931 -1.5028
C -0.7108 2.4967 -0.1561
H -2.1269 -1.1214 0.4464
C -1.4236 -3.7409 -1.8184
H -1.8587 0.8106 -0.9387
C -1.3898 -0.6715 1.0968
H 2.4671 -0.4760 -0.7224
H 1.0309 2.8173 1.0628
H 0.1880 0.0393 -1.5077
C -0.2518 -1.5317 1.5726
H 1.9946 -2.1504 -0.3806
H 3.2760 1.8699 1.1788
S -0.9074 4.2049 -0.3415
H -0.2161 -2.5536 1.2255
N -1.5452 -1.6054 -2.2289
C -2.2948 3.9424 -1.3115
H -2.8524 4.7683 -1.7243
H 3.4866 1.5385 2.7568
H 0.1048 -1.3784 2.5800

Structure: C[C@@H](c1ncon1)C1(/C(=C\c2cncs2)CN)CC1